## Torsional profiles (calculated, gas phase, the rest relaxed at each angle, atoms numbered as in the SMILES, hydrogens last, from a machine-learned potential, ±0.1 kcal/mol)

### C[C@@H](Cl)N(C)C

| C1-C2-N4-C5 angle (degrees) | relative energy (kcal/mol) |
| --- | --- |
| 0 | 8.1 |
| 30 | 6.8 |
| 60 | 6.4 |
| 90 | 9.1 |
| 120 | 7.9 |
| 150 | 1.7 |
| 180 | 0.0 |
| 210 | 6.0 |
| 240 | 14.6 |
| 270 | 10.7 |
| 300 | 6.3 |
| 330 | 6.9 |

### CS(=O)(=O)N1CC1

| C1-S2-N5-C6 angle (degrees) | relative energy (kcal/mol) |
| --- | --- |
| 0 | 6.4 |
| 30 | 5.0 |
| 60 | 2.7 |
| 90 | 0.1 |
| 120 | 0.5 |
| 150 | 0.4 |
| 180 | 0.3 |
| 210 | 0.4 |
| 240 | 0.5 |
| 270 | 0.1 |
| 300 | 2.7 |
| 330 | 5.0 |